**Enthalpies of homolysis, computed (isolated molecules, 298.15 K, from a machine-learned potential, ±0.5 kcal/mol)**

CCCN=C=O:

bond	radicals formed	enthalpy of homolysis (kcal/mol)
C-H	[CH2]CCN=C=O + [H]	101.8
C-H	C[CH]CN=C=O + [H]	100.2
C-H	CC[CH]N=C=O + [H]	93.2
C-N	[CH2]CC + [N]=C=O	92.0
C-C	[CH3] + [CH2]CN=C=O	90.7
C-C	[CH2]C + [CH2]N=C=O	83.4

CC(C)CNC(=O)C(N)Br:

bond	radicals formed	enthalpy of homolysis (kcal/mol)
N-H	CC(C)C[N]C(=O)C(N)Br + [H]	108.3
N-H	CC(C)CNC(=O)C([NH])Br + [H]	104.5
C-H	[CH2]C(C)CNC(=O)C(N)Br + [H]	101.8
C-N	CC(C)C[NH] + NC(Br)[C]=O	101.1
C-N	[CH2]C(C)C + [NH]C(=O)C(N)Br	98.8
C-H	C[C](C)CNC(=O)C(N)Br + [H]	97.6
C-H	CC(C)[CH]NC(=O)C(N)Br + [H]	95.3
C-C	[CH3] + C[CH]CNC(=O)C(N)Br	89.3
C-H	CC(C)CNC(=O)[C](N)Br + [H]	87.1
C-N	CC(C)CNC(=O)[CH]Br + [NH2]	85.9
C-C	CC(C)CN[C]=O + N[CH]Br	85.7
C-C	C[CH]C + [CH2]NC(=O)C(N)Br	83.4
C-Br	CC(C)CNC(=O)[CH]N + [Br]	61.6

Cc1ccc(N2C=CC=CC2)cc1:

bond	radicals formed	enthalpy of homolysis (kcal/mol)
C-H	Cc1ccc(N2C=[C]C=CC2)cc1 + [H]	115.9
C-H	Cc1c[c]c(N2C=CC=CC2)cc1 + [H]	112.2
C-H	Cc1[c]cc(N2C=CC=CC2)cc1 + [H]	112.2
C-H	Cc1ccc(N2C=CC=[C]C2)cc1 + [H]	111.8
C-H	Cc1ccc(N2C=C[C]=CC2)cc1 + [H]	111.4
C-H	Cc1ccc(N2[C]=CC=CC2)cc1 + [H]	108.9
C-C	[CH3] + [c]1ccc(N2C=CC=CC2)cc1	103.8
C-H	[CH2]c1ccc(N2C=CC=CC2)cc1 + [H]	88.3
C-N	Cc1cc[c]cc1 + C1=CC[N]C=C1	78.0
C-H	Cc1ccc(N2[CH]C=CC=C2)cc1 + [H]	68.4

CSc1ncccc1S:

bond	radicals formed	enthalpy of homolysis (kcal/mol)
C-H	CSc1nc[c]cc1S + [H]	114.0
C-H	CSc1ncc[c]c1S + [H]	112.8
C-H	CSc1n[c]ccc1S + [H]	108.1
C-H	[CH2]Sc1ncccc1S + [H]	95.1
C-S	CSc1[c]cccn1 + [SH]	89.1
C-S	C[S] + Sc1[c]nccc1	85.1
S-H	CSc1ncccc1[S] + [H]	80.0
C-S	[CH3] + [S]c1ncccc1S	71.8

CC(=O)CCOCOC[Si](C)(C)C:

bond	radicals formed	enthalpy of homolysis (kcal/mol)
C-H	[CH2][Si](C)(C)COCOCCC(C)=O + [H]	101.5
C-H	CC(=O)CCO[CH]OC[Si](C)(C)C + [H]	97.9
C-H	CC(=O)C[CH]OCOC[Si](C)(C)C + [H]	96.3
C-H	[CH2]C(=O)CCOCOC[Si](C)(C)C + [H]	94.7
C-Si	CC(=O)CCOCOC[Si](C)C + [CH3]	93.6
C-H	CC(=O)[CH]COCOC[Si](C)(C)C + [H]	92.9
C-H	CC(=O)CCOCO[CH][Si](C)(C)C + [H]	91.3
C-O	CC(=O)CC[O] + [CH2]OC[Si](C)(C)C	89.5
C-O	[CH2]CC(C)=O + C[Si](C)(C)COC[O]	85.2
C-C	[CH3] + C[Si](C)(C)COCOCC[C]=O	84.7
C-Si	[CH2]OCOCCC(C)=O + C[Si](C)C	84.5
C-C	C[C]=O + [CH2]COCOC[Si](C)(C)C	84.0
C-C	[CH2]C(C)=O + [CH2]OCOC[Si](C)(C)C	81.9
C-O	[CH2]OCCC(C)=O + C[Si](C)(C)C[O]	79.7
C-O	CC(=O)CCOC[O] + [CH2][Si](C)(C)C	78.9

CN(C)COC(=O)Cc1ccncc1:

bond	radicals formed	enthalpy of homolysis (kcal/mol)
C-H	CN(C)COC(=O)Cc1[c]cncc1 + [H]	113.7
C-H	CN(C)COC(=O)Cc1c[c]ncc1 + [H]	107.3
C-O	CN(C)C[O] + O=[C]Cc1ccncc1	101.2
C-C	[CH2]C(=O)OCN(C)C + [c]1ccncc1	99.1
C-H	CN(C)[CH]OC(=O)Cc1ccncc1 + [H]	97.4
C-H	[CH2]N(C)COC(=O)Cc1ccncc1 + [H]	93.9
C-H	CN(C)COC(=O)[CH]c1ccncc1 + [H]	88.3
C-O	[CH2]N(C)C + [O]C(=O)Cc1ccncc1	87.3
C-N	C[N]C + [CH2]OC(=O)Cc1ccncc1	85.3
C-N	[CH3] + C[N]COC(=O)Cc1ccncc1	83.1
C-C	CN(C)CO[C]=O + [CH2]c1ccncc1	80.3

N#Cn1c(F)nnc1S(=O)(=O)NCCC1CCSO1:

bond	radicals formed	enthalpy of homolysis (kcal/mol)
C-F	N#Cn1[c]nnc1S(=O)(=O)NCCC1CCSO1 + [F]	128.5
N-H	N#Cn1c(F)nnc1S(=O)(=O)[N]CCC1CCSO1 + [H]	105.8
C-H	N#Cn1c(F)nnc1S(=O)(=O)NC[CH]C1CCSO1 + [H]	100.5
C-N	N#Cn1c(F)nnc1S([NH])(=O)=O + [CH2]CC1CCSO1	98.5
C-H	N#Cn1c(F)nnc1S(=O)(=O)NCCC1[CH]CSO1 + [H]	97.5
C-N	[C]#N + O=S(=O)(NCCC1CCSO1)C1=NN=C(F)[N]1	96.4
C-H	N#Cn1c(F)nnc1S(=O)(=O)N[CH]CC1CCSO1 + [H]	94.6
C-H	N#Cn1c(F)nnc1S(=O)(=O)NCC[C]1CCSO1 + [H]	94.5
C-C	[CH2]NS(=O)(=O)c1nnc(F)n1C#N + [CH2]C1CCSO1	92.2
C-H	N#Cn1c(F)nnc1S(=O)(=O)NCCC1C[CH]SO1 + [H]	91.7
C-C	[CH2]CNS(=O)(=O)c1nnc(F)n1C#N + [CH]1CCSO1	91.2
C-S	N#Cn1[c]nnc1F + O=[S](=O)NCCC1CCSO1	87.8
N-S	N#Cn1c(F)nnc1[S](=O)=O + [NH]CCC1CCSO1	85.4

N#CCNC(=O)NCN:

bond	radicals formed	enthalpy of homolysis (kcal/mol)
C-C	[C]#N + [CH2]NC(=O)NCN	111.5
N-H	N#CCNC(=O)[N]CN + [H]	104.4
N-H	N#CC[N]C(=O)NCN + [H]	103.0
N-H	N#CCNC(=O)NC[NH] + [H]	102.8
C-N	N#CCN[C]=O + [NH]CN	97.0
C-N	N#CC[NH] + NCN[C]=O	95.1
C-H	N#CCNC(=O)N[CH]N + [H]	92.6
C-N	N#CCNC([NH])=O + [CH2]N	89.5
C-N	[CH2]NC(=O)NCC#N + [NH2]	84.4
C-H	N#C[CH]NC(=O)NCN + [H]	84.1
C-N	[CH2]C#N + [NH]C(=O)NCN	80.9